**Computed geometry (isolated molecules, Å, at the energy minimum)**

43
C13H21N5O3S
H 0.7581 2.7999 2.1721
N -0.2779 0.6457 2.7418
N -3.0124 -2.2750 -0.3296
H 3.4852 2.3574 -0.5203
H 1.2165 3.3871 0.5758
C -1.0718 2.1322 0.2170
O 0.9353 -2.3710 -0.6775
C 2.4357 0.4926 -0.3763
C -3.4611 -3.4246 0.2729
O -1.0400 -1.3314 -0.9927
H 3.2054 2.8647 1.9076
H -1.5540 2.4734 1.1345
C 3.3555 1.5417 0.1926
H -5.2870 -2.8065 1.1649
O 1.1769 2.1966 -1.5394
H -0.7908 -0.0117 -2.8903
H -1.7361 1.4168 -0.2749
C 2.4352 -0.1977 -1.7555
H 2.8871 -1.1830 -1.8287
H 0.5927 -0.3298 -3.7189
C -4.9189 -3.6014 0.5184
H -5.4643 -3.5408 -0.4216
H -0.9410 2.9906 -0.4375
H 0.7485 1.9517 -2.3758
H -5.1012 -4.5638 0.9852
C 2.6464 2.0397 1.4636
S -1.0764 -3.8208 0.2061
C 1.2038 2.5097 1.2229
H 2.7844 0.4547 -2.5525
H -0.6672 -0.2462 0.9974
H 2.6374 1.2307 2.1979
C 1.0560 1.0648 -0.7020
C -1.7217 -2.3613 -0.4320
N 0.0885 0.2950 1.4013
H -1.2846 0.7210 2.8372
H 2.2860 -0.2853 0.3741
H 0.0312 -0.1077 3.3387
C 0.8845 -0.1611 -1.7019
N -2.5890 -4.3411 0.6198
H 4.3406 1.1427 0.4384
C 0.2679 1.4831 0.5478
N 0.2018 0.1783 -2.9375
C 0.3347 -1.4102 -1.0630
SMILES: Cc1nsc(OC(=O)[C@]2(N)C[C@H]3CCC[C@](C)(NN)[C@@]32O)n1

43
C13H21N5O3S
C -0.3100 -1.5637 -2.4202
H 0.5847 -5.2580 -3.4003
H 2.2663 -1.6104 1.7073
H 0.8048 1.1146 3.6251
C 0.8950 0.1677 3.0947
H -1.9605 2.6751 -0.8219
H -2.4258 0.1045 2.1089
H 0.3063 3.0663 -0.4201
H 1.6603 1.0811 -0.1166
N -0.5157 -2.7910 -2.7830
C 0.5789 0.3332 1.6029
H 1.4897 2.8372 2.3760
O -1.1598 -0.9864 -1.5414
H 1.3690 -4.6406 -4.8696
C -2.0752 2.1572 0.1279
S 1.0892 -0.8627 -3.1351
C -0.9934 2.4618 1.1902
H 2.6406 0.8456 1.3204
H 2.3674 3.2363 0.9129
C 0.2295 3.2033 0.6589
H 2.2750 -1.3830 0.0871
C 0.4965 -3.1509 -3.6382
H -3.0916 2.2798 0.4978
C -0.8619 0.2686 -1.0865
C 1.6721 1.2029 0.9662
O -0.0588 0.9711 -1.6379
C -0.8371 0.9361 1.4397
H -1.3720 2.9429 2.0908
C -1.6974 0.6555 0.1051
N 1.4260 -2.2730 -3.9303
C 0.5188 -4.5276 -4.2049
H 1.9212 -0.1813 3.2209
H 0.2130 -0.5355 3.5636
N 0.5190 -0.9652 0.9020
H -2.6284 -1.1717 0.0327
H -0.1575 -1.5476 1.3836
N 1.7214 -1.7297 0.8586
C 1.5090 2.6824 1.2944
H 0.1066 4.2720 0.8401
H -3.6471 0.0995 -0.1178
O -1.6493 0.5351 2.5152
N -2.8165 -0.2313 0.3529
H -0.4024 -4.7203 -4.7517
SMILES: Cc1nsc(OC(=O)[C@]2(N)C[C@@H]3CCC[C@](C)(NN)[C@@]32O)n1

24
C11H12O
C 1.8645 0.1825 1.2689
H -0.9830 0.2090 -4.1469
H -2.6648 -0.4686 2.3118
H -0.2566 -0.5497 2.9619
H 0.8262 -1.6441 1.0530
H -0.5170 2.1453 -2.6779
H 0.0424 -2.4424 -0.9448
C -0.3936 1.1391 -2.3024
C 1.9672 1.1805 2.1455
C -0.4966 -1.2394 -2.6382
H 0.2350 1.7851 -0.3521
C -0.0801 -1.4361 -1.3255
C 0.6037 -0.5766 0.9458
C -0.6582 0.0511 -3.1282
H -2.1930 -0.3764 0.5342
C -0.5006 -0.2841 1.9379
H 2.7392 -0.1202 0.7040
H 2.9146 1.6747 2.3050
H 1.1175 1.5359 2.7115
H -0.6925 -2.0911 -3.2743
C 0.0300 0.9402 -0.9937
O -1.1762 0.9694 1.8256
C 0.1852 -0.3519 -0.4909
C -1.9132 -0.2323 1.5699
SMILES: C=C[C@H](c1ccccc1)[C@@H]1CO1

31
C13H17N
H 2.6155 -3.9312 -0.0365
H -2.5326 2.7889 1.1840
C 0.7011 -0.1547 -1.6640
H 1.3200 -1.9510 -3.7574
H -0.9997 -0.4020 3.5768
C 1.8944 -3.2454 -0.4057
C 1.0594 -2.4795 -0.8198
C 0.1660 0.8005 0.6207
C 0.0705 0.0143 1.7667
C 0.0817 -1.5200 -1.3329
C -0.7889 1.8001 0.4292
H 0.7948 -0.7740 1.9298
C -0.9456 0.2232 2.6945
H 2.6742 -0.7674 -2.2336
H -0.7367 2.4234 -0.4554
H -0.3872 -1.9259 -2.2297
H -3.1963 0.5705 4.0886
H 1.6787 1.5004 -0.7141
C 1.2309 0.5505 -0.4111
H 2.1293 0.7325 -2.9774
C -2.9698 1.4750 3.5269
H -0.7096 -1.3888 -0.5935
N 1.3466 -0.9506 -3.9086
C -1.8965 1.2231 2.5056
H 2.0026 -0.7999 -4.6624
C 1.8130 -0.2733 -2.6985
C -1.8031 2.0073 1.3552
H 2.0281 -0.0559 0.0246
H -0.1004 0.4483 -2.0984
H -3.8872 1.8245 3.0563
H -2.6534 2.2373 4.2401
SMILES: C#CC[C@H](CN)Cc1ccc(C)cc1

25
C9H14O2
H 0.8500 0.1959 -0.0241
H 1.1041 0.8170 3.0672
C 0.6134 -1.2879 -1.5946
H -1.4427 2.5747 2.8672
H 2.7229 -0.7015 -1.5113
H -2.7510 0.4603 1.0881
H 0.6621 1.9213 1.6898
C 0.1072 -0.1127 -0.7640
O -0.3110 -1.6204 -2.6082
H 1.3956 -1.2047 -4.2241
C -1.6836 0.6224 0.9437
C -0.9491 0.5044 2.2599
O -1.7983 -1.4442 -0.2270
H -1.5288 1.6250 0.5381
H -0.0589 0.7485 -1.4182
H 3.1503 -0.6921 -3.9029
C 2.1734 -0.9488 -3.5208
H -1.0166 1.4777 4.2564
H -1.1055 -1.9062 -2.1454
C 0.3194 1.2784 2.4878
C -1.1865 -0.4093 -0.0427
H 0.7480 -2.1437 -0.9210
H -1.0045 -0.4732 2.7197
C -0.9453 1.6751 3.1985
C 1.9353 -0.9559 -2.2121
SMILES: C=C[C@H](O)CC(=O)CC1CC1

27
C6H10F4N2O4S
H 2.9652 0.6967 2.4107
H 1.0998 -1.7304 0.5318
H -1.1700 0.4803 -2.0888
C -0.4993 0.5490 -1.2396
F 1.5875 -2.1941 -3.2145
N 1.8409 0.1788 0.7366
F -0.3168 -3.2000 -3.2671
H 2.4469 -0.9872 2.3554
H 1.2884 0.2809 2.7990
N -2.3203 1.4195 2.3276
F -0.1700 -1.1131 -3.7929
O -2.5458 2.6048 0.1784
O 0.0319 -1.7868 -1.6781
H -0.0319 1.5331 -1.2346
C 0.5655 -0.5362 -1.2107
S -1.6007 1.8697 0.9452
C 0.8395 -0.7070 0.2761
C 0.2798 -2.0653 -2.9654
H -3.2473 1.0456 2.1815
F -2.4571 -0.2937 -0.1357
H -1.7326 0.8344 2.9048
H 1.4738 -0.2887 -1.7520
O -0.3192 2.4044 1.2801
C -1.2474 0.3118 0.0669
H 1.5800 1.1393 0.5463
O -0.4797 -0.4841 0.8815
C 2.1391 0.0384 2.1577
SMILES: CN[C@H]1O[C@@](F)(S(N)(=O)=O)C[C@@H]1OC(F)(F)F